Calculated bond strengths (gas phase, 298.15 K, from a machine-learned potential, ±0.6 kcal/mol)

C#Cc1cccc(C(=O)NCF)c1

bond  radicals formed                                 bond dissociation enthalpy (kcal/mol)
C-C   [C]#C + O=C(NCF)c1c[c]ccc1                      139.7
C-C   C#Cc1c[c]ccc1 + O=[C]NCF                        101.4
C-N   C#Cc1cccc([C]=O)c1 + [NH]CF                     95.1
C-N   C#Cc1cccc(C([NH])=O)c1 + [CH2]F                 99.3
C-F   C#Cc1cccc(C(=O)N[CH2])c1 + [F] (fluorine atom)  108.4
C-H   [C]#Cc1cccc(C(=O)NCF)c1 + [H] (hydrogen atom)   131.5
C-H   C#Cc1[c]ccc(C(=O)NCF)c1 + [H] (hydrogen atom)   114.3
C-H   C#Cc1c[c]cc(C(=O)NCF)c1 + [H] (hydrogen atom)   113.2
C-H   C#Cc1cc[c]c(C(=O)NCF)c1 + [H] (hydrogen atom)   111.3
N-H   C#Cc1cccc(C(=O)[N]CF)c1 + [H] (hydrogen atom)   108.1
C-H   C#Cc1cccc(C(=O)N[CH]F)c1 + [H] (hydrogen atom)  98.5
C-H   C#Cc1[c]c(C(=O)NCF)ccc1 + [H] (hydrogen atom)   111.8

COc1ccc(CC(O)[Si](C)(C)C)cc1

bond  radicals formed                                         bond dissociation enthalpy (kcal/mol)
C-O   [CH3] (methyl radical) + C[Si](C)(C)C(O)Cc1ccc([O])cc1  64.2
C-O   C[O] (methoxy radical) + C[Si](C)(C)C(O)Cc1cc[c]cc1     101.8
C-C   COc1cc[c]cc1 + [CH2]C(O)[Si](C)(C)C                     102.5
C-C   [CH2]c1ccc(OC)cc1 + C[Si](C)(C)[CH]O                    70.0
C-O   COc1ccc(C[CH][Si](C)(C)C)cc1 + [OH] (hydroxyl radical)  90.0
C-Si  COc1ccc(C[CH]O)cc1 + C[Si](C)C                          82.7
C-Si  COc1ccc(CC(O)[Si](C)C)cc1 + [CH3] (methyl radical)      93.3
C-H   [CH2]Oc1ccc(CC(O)[Si](C)(C)C)cc1 + [H] (hydrogen atom)  97.6
C-H   COc1[c]cc(CC(O)[Si](C)(C)C)cc1 + [H] (hydrogen atom)    112.5
C-H   COc1c[c]c(CC(O)[Si](C)(C)C)cc1 + [H] (hydrogen atom)    112.5
C-H   COc1ccc([CH]C(O)[Si](C)(C)C)cc1 + [H] (hydrogen atom)   86.8
C-H   COc1ccc(C[C](O)[Si](C)(C)C)cc1 + [H] (hydrogen atom)    89.4
O-H   COc1ccc(CC([O])[Si](C)(C)C)cc1 + [H] (hydrogen atom)    94.7
C-H   [CH2][Si](C)(C)C(O)Cc1ccc(OC)cc1 + [H] (hydrogen atom)  101.3

CC1CN(C=O)CCO1

bond  radicals formed                           bond dissociation enthalpy (kcal/mol)
C-C   [CH3] (methyl radical) + O=CN1C[CH]OCC1   90.3
C-N   CC1C[N]CCO1 + [CH]=O (formyl radical)     93.9
C-H   [CH2]C1CN(C=O)CCO1 + [H] (hydrogen atom)  103.0
C-H   C[C]1CN(C=O)CCO1 + [H] (hydrogen atom)    96.5
C-H   CC1[CH]N(C=O)CCO1 + [H] (hydrogen atom)   94.7
C-H   CC1CN([C]=O)CCO1 + [H] (hydrogen atom)    94.3
C-H   CC1CN(C=O)[CH]CO1 + [H] (hydrogen atom)   94.3
C-H   CC1CN(C=O)C[CH]O1 + [H] (hydrogen atom)   97.3